## Calculated conformers of C[C@@H](/C=N\O)C(=O)c1c(F)nnnc1C(F)(F)F (gas phase, atoms numbered as in the SMILES, hydrogens last, from a machine-learned potential, ±0.1 kcal/mol)

conformer: shape | relative energy (kcal/mol)
- 1: C1-C2-C3-N4 -145°; C3-N4-O5-H24 176°; C1-C2-C6-O7 3°; C2-C6-C8-C9 -71°; N13-C14-C15-F16 156° | 0.00
- 2: C1-C2-C3-N4 -146°; C3-N4-O5-H24 177°; C1-C2-C6-O7 8°; C2-C6-C8-C9 95°; N13-C14-C15-F16 -59° | 0.24
- 3: C1-C2-C3-N4 -145°; C3-N4-O5-H24 176°; C1-C2-C6-O7 0°; C2-C6-C8-C9 97°; N13-C14-C15-F16 58° | 0.27
- 4: C1-C2-C3-N4 76°; C3-N4-O5-H24 179°; C1-C2-C6-O7 25°; C2-C6-C8-C9 -41°; N13-C14-C15-F16 25° | 2.49